## Calculated isomers (isolated molecules, 298.15 K)

### C9H10O (±0.8 kJ/mol)

{"isomer": "C=C[C@H]1C=C[C@@H](C=O)C=C1", "enthalpy_above_the_lowest_of_these_kj_per_mol": 0.0}
{"isomer": "C=C[C@H]1C=C[C@H](C=O)C=C1", "enthalpy_above_the_lowest_of_these_kj_per_mol": 1.1}

### C13H13N (±1 kJ/mol)

{"isomer": "C=C[C@H]1C=C[C@@H](c2ccncc2)C=C1", "enthalpy_above_the_lowest_of_these_kj_per_mol": 0.0}
{"isomer": "C=C[C@H]1C=C[C@H](c2ccncc2)C=C1", "enthalpy_above_the_lowest_of_these_kj_per_mol": 0.1}

### C5H10N2O2 (±0.8 kJ/mol)

{"isomer": "N[C@@H]1CCC[C@@H]1[N+](=O)[O-]", "enthalpy_above_the_lowest_of_these_kj_per_mol": 0.0}
{"isomer": "N[C@@H]1CCC[C@H]1[N+](=O)[O-]", "enthalpy_above_the_lowest_of_these_kj_per_mol": 0.8}

### C6H9NO4 (±0.9 kJ/mol)

{"isomer": "O=C1CC[C@@H](O)C[C@@H]1[N+](=O)[O-]", "enthalpy_above_the_lowest_of_these_kj_per_mol": 0.0}
{"isomer": "O=C1CC[C@@H](O)C[C@H]1[N+](=O)[O-]", "enthalpy_above_the_lowest_of_these_kj_per_mol": 0.5}

### C6H12N2OS (±1.9 kJ/mol)

{"isomer": "CS[C@@H]1CC(=O)N(CN)C1", "enthalpy_above_the_lowest_of_these_kj_per_mol": 0.0}
{"isomer": "CC(=O)N[C@@H]1CCNCS1", "enthalpy_above_the_lowest_of_these_kj_per_mol": 0.9}
{"isomer": "CSN1C[C@@H](CN)CC1=O", "enthalpy_above_the_lowest_of_these_kj_per_mol": 32.9}
{"isomer": "CN(C)N1C[C@@H](S)CC1=O", "enthalpy_above_the_lowest_of_these_kj_per_mol": 113.3}
{"isomer": "N[C@@H]1CC[C@@H](/C=N/O)SC1", "enthalpy_above_the_lowest_of_these_kj_per_mol": 175.0}

### C4H9NOS (±0.7 kJ/mol)

{"isomer": "COC[C@@H]1N[C@H]1S", "enthalpy_above_the_lowest_of_these_kj_per_mol": 0.0}
{"isomer": "COC[C@@H]1N[C@@H]1S", "enthalpy_above_the_lowest_of_these_kj_per_mol": 6.2}

### C5H7NO5 (±0.9 kJ/mol)

{"isomer": "O=C1O[C@@H]([N+](=O)[O-])C[C@@H]1CO", "enthalpy_above_the_lowest_of_these_kj_per_mol": 0.0}
{"isomer": "O=C1O[C@@H]([N+](=O)[O-])C[C@H]1CO", "enthalpy_above_the_lowest_of_these_kj_per_mol": 8.5}

### C12H23N5O3S (±1.3 kJ/mol)

{"isomer": "CN1C[C@@H]2[C@H](/N=N/[C@@H]3CCCO3)NCC[C@@]2(S(C)(=O)=O)N1", "enthalpy_above_the_lowest_of_these_kj_per_mol": 0.0}
{"isomer": "CN1C[C@@H]2[C@@H](/N=N/[C@@H]3CCCO3)NCC[C@@]2(S(C)(=O)=O)N1", "enthalpy_above_the_lowest_of_these_kj_per_mol": 10.4}